Geometry (calculated, gas phase, Å, at the energy minimum):

20
C10H9N
C -4.076 1.581 1.646
C 3.587 -1.422 -1.248
C -0.872 0.383 0.054
H -1.702 0.440 2.058
H 3.798 -2.493 -1.220
C -4.947 1.849 2.440
H 4.513 -0.917 -0.968
C -1.896 0.692 1.021
C 0.301 -0.196 0.376
N 2.997 -0.761 -3.711
C 1.327 -0.504 -0.597
C 2.492 -1.081 -0.276
C -3.067 1.274 0.694
H 2.699 -1.338 0.756
H -5.706 2.080 3.145
C 3.269 -1.057 -2.627
H 1.122 -0.249 -1.631
H -1.071 0.636 -0.983
H 0.500 -0.449 1.412
H -3.269 1.530 -0.339
SMILES: C#C/C=C/C=C/C=C/CC#N

20
C10H9N
H 3.605 -1.423 -0.491
C -0.681 0.017 -0.945
H -0.596 -0.137 -2.016
N 4.773 0.652 2.226
H -2.899 0.636 -2.315
H 1.678 -0.884 -1.748
H -6.223 2.074 -0.026
C -2.985 0.794 -1.247
C 0.374 -0.265 -0.152
C -4.227 1.287 -0.765
C -1.935 0.520 -0.446
H 0.272 -0.102 0.914
C -5.291 1.706 -0.376
C 3.924 -0.074 1.927
C 2.725 -1.078 0.035
H 1.932 -0.671 2.003
C 2.855 -0.996 1.531
H -2.028 0.682 0.622
H 3.099 -1.977 1.941
C 1.629 -0.763 -0.672
SMILES: C#C/C=C/C=C/C=C\CC#N

20
C10H9N
C -1.589 0.120 -1.112
H 2.417 1.204 1.970
H 2.614 0.111 3.326
C 4.051 -0.080 1.841
C -0.634 1.067 -0.587
H 1.013 1.623 0.553
C -4.361 -1.158 -2.950
H 0.119 -1.354 0.426
H -5.085 -1.820 -3.355
C 0.390 0.792 0.253
H 1.873 -1.843 1.905
C 2.663 0.180 2.238
C 1.717 -0.811 1.619
N 5.141 -0.299 1.527
H -2.659 1.531 -2.253
C 0.722 -0.522 0.766
C -3.533 -0.410 -2.485
C -2.575 0.493 -1.953
H -1.521 -0.920 -0.826
H -0.764 2.095 -0.905
SMILES: C#C/C=C/C=C\C=C/CC#N

20
C9H9NS
H 3.736 2.247 0.248
H 4.342 1.305 -1.116
C 0.132 -1.994 -0.761
H -1.280 -3.581 -1.135
H 4.576 0.722 0.533
C -0.883 -0.013 0.130
C -1.132 -2.572 -0.782
C -2.408 2.022 1.115
H -2.785 1.348 1.878
S -0.701 1.633 0.712
H -3.035 1.955 0.231
C 2.612 0.530 -0.200
N -2.092 -0.561 0.112
C 0.281 -0.691 -0.300
C -2.204 -1.817 -0.338
C 1.552 -0.048 -0.254
C 3.884 1.237 -0.130
H 1.003 -2.538 -1.097
H -2.392 3.043 1.489
H -3.206 -2.227 -0.336
SMILES: CC#Cc1cccnc1SC

20
C5H10O3S2
H 0.482 -2.484 0.276
O 1.878 0.183 2.062
H 2.065 -1.668 0.021
H -1.778 1.025 -1.759
C 0.610 0.609 -0.798
H -0.355 1.293 1.012
O -1.482 -1.586 -0.758
H 1.409 2.487 -0.264
S 0.756 -0.613 1.663
C -2.430 0.871 -0.903
C -0.160 0.374 0.454
H -2.530 1.780 -0.313
H 1.892 1.836 -1.927
H 0.554 -0.178 -1.540
O -0.192 -1.064 2.639
S -1.777 -0.440 0.138
H 1.799 -2.655 1.486
C 1.334 -2.003 0.750
C 1.337 1.706 -1.009
H -3.410 0.529 -1.229
SMILES: C=C[C@@H]([S@@](C)=O)S(C)(=O)=O

17
C6H9NO
H -1.154 3.476 -1.442
H 0.059 1.566 1.489
C 1.552 -1.900 0.191
C -0.621 0.956 0.901
H -0.056 3.496 0.044
C -1.132 1.716 -0.289
N 1.314 -0.561 0.746
H -1.834 1.196 -0.929
C 0.263 -2.235 -0.576
H -1.462 0.662 1.534
H -0.179 -3.190 -0.305
C -0.761 2.961 -0.578
H 2.428 -1.887 -0.453
H 1.745 -2.595 1.008
C 0.101 -0.286 0.502
O -0.651 -1.190 -0.185
H 0.389 -2.185 -1.656
SMILES: C=CCC1=NCCO1